Calculated enthalpies of isomers (isolated molecules, 298.15 K)

C11H20N6O4S (±0.3 kcal/mol)

isomer	relative enthalpy (kcal/mol)
CS(=O)(=O)[C@]1(O)NCN[C@H]1C[C@H](CN)Cc1ncnc(O)n1	0.0
CS(=O)(=O)[C@]1(O)NCN[C@@H]1C[C@@H](CN)Cc1ncnc(O)n1	2.7
CS(=O)(=O)[C@]1(O)NCN[C@H]1C[C@@H](CN)Cc1ncnc(O)n1	4.8
CS(=O)(=O)[C@]1(O)NCN[C@@H]1C[C@H](CN)Cc1ncnc(O)n1	7.9

C3H5BrO2 (±0.3 kcal/mol)

isomer	relative enthalpy (kcal/mol)
O=C(O)CCBr	0.0
C[C@H](Br)C(=O)O	1.3
O=C(Br)CCO	14.8
O=COCCBr	15.0
O=CC[C@H](O)Br	21.4
O=C[C@H](Br)CO	25.4
COCC(=O)Br	27.7
OC/C(O)=C/Br	31.2
O=CCOCBr	35.8
OCO/C=C\Br	40.6
OO/C=C/CBr	91.6
OOC/C=C/Br	95.1

C8H15NO2 (±0.2 kcal/mol)

isomer	relative enthalpy (kcal/mol)
CO[C@H]1CCC[C@H](C(C)=O)N1	0.0
CO[C@H]1CCC[C@@H](C(C)=O)N1	0.4

C7H12F3N (±0.5 kcal/mol)

isomer	relative enthalpy (kcal/mol)
N[C@H]1CCC[C@@H](C(F)(F)F)C1	0.0
C[C@]1(C(F)(F)F)CCCCN1	7.1
CN1CCC(C(F)(F)F)CC1	10.9
C=C(C)C[C@H](CN)C(F)(F)F	20.5
CC(C)(C)C/N=C/C(F)(F)F	22.3